## Conformers, calculated (gas phase, atoms numbered as in the SMILES, hydrogens last, ±0.4 kJ/mol)

### CC(C)OC(=O)C[SiH3]

conformer: shape | energy above the lowest (kJ/mol)
1: C1-C2-O4-C5 -81°; C2-O4-C5-O6 -2°; O4-C5-C7-Si8 -87° | 0.0
2: C1-C2-O4-C5 -156°; C2-O4-C5-O6 0°; O4-C5-C7-Si8 -88° | 0.4
3: C1-C2-O4-C5 -83°; C2-O4-C5-O6 -1°; O4-C5-C7-Si8 85° | 0.4

### CC(C)OC(=O)C[Si](C)(C)C

1: C1-C2-O4-C5 -81°; C2-O4-C5-O6 -2°; O4-C5-C7-Si8 -93°; C5-C7-Si8-C9 -61° | 0.0
2: C1-C2-O4-C5 -81°; C2-O4-C5-O6 -1°; O4-C5-C7-Si8 -98°; C5-C7-Si8-C9 -70° | 0.0
3: C1-C2-O4-C5 -155°; C2-O4-C5-O6 -1°; O4-C5-C7-Si8 -96°; C5-C7-Si8-C9 -72° | 0.3
4: C1-C2-O4-C5 -155°; C2-O4-C5-O6 -1°; O4-C5-C7-Si8 -93°; C5-C7-Si8-C9 -64° | 0.4
5: C1-C2-O4-C5 -80°; C2-O4-C5-O6 -1°; O4-C5-C7-Si8 -80°; C5-C7-Si8-C9 -44° | 0.6

### CC(C)OC(=O)Cc1ccc(C#N)cc1

1: C1-C2-O4-C5 159°; C2-O4-C5-O6 -4°; O4-C5-C7-C8 -84°; C5-C7-C8-C9 -76° | 0.0
2: C1-C2-O4-C5 83°; C2-O4-C5-O6 -2°; O4-C5-C7-C8 -81°; C5-C7-C8-C9 -84° | 0.7
3: C1-C2-O4-C5 156°; C2-O4-C5-O6 0°; O4-C5-C7-C8 -146°; C5-C7-C8-C9 108° | 2.3

### CC(C)OC(=O)Cc1ccc(C(F)(F)F)cc1

1: C1-C2-O4-C5 -80°; C2-O4-C5-O6 -4°; O4-C5-C7-C8 -83°; C5-C7-C8-C9 -80°; C10-C11-C12-F13 -28° | 0.0
2: C1-C2-O4-C5 -155°; C2-O4-C5-O6 -2°; O4-C5-C7-C8 -80°; C5-C7-C8-C9 -83°; C10-C11-C12-F13 -36° | 0.8
3: C1-C2-O4-C5 82°; C2-O4-C5-O6 -1°; O4-C5-C7-C8 -92°; C5-C7-C8-C9 113°; C10-C11-C12-F13 -132° | 0.9

### CC(C)OC(=O)Cc1ccc(N)cc1

1: C1-C2-O4-C5 -78°; C2-O4-C5-O6 -5°; O4-C5-C7-C8 -80°; C5-C7-C8-C9 -79°; C10-C11-N12-H26 -27° | 0.0
2: C1-C2-O4-C5 -79°; C2-O4-C5-O6 -6°; O4-C5-C7-C8 -83°; C5-C7-C8-C9 -74°; C10-C11-N12-H26 -156° | 0.0
3: C1-C2-O4-C5 -155°; C2-O4-C5-O6 -3°; O4-C5-C7-C8 -83°; C5-C7-C8-C9 -81°; C10-C11-N12-H26 156° | 0.8
4: C1-C2-O4-C5 -155°; C2-O4-C5-O6 -3°; O4-C5-C7-C8 -84°; C5-C7-C8-C9 -76°; C10-C11-N12-H26 -156° | 0.9
5: C1-C2-O4-C5 154°; C2-O4-C5-O6 3°; O4-C5-C7-C8 77°; C5-C7-C8-C9 -100°; C10-C11-N12-H26 -28° | 1.0

### CC(C)OC(=O)Cc1ccc([N+](=O)[O-])cc1

1: C1-C2-O4-C5 -79°; C2-O4-C5-O6 -4°; O4-C5-C7-C8 -85°; C5-C7-C8-C9 100°; C10-C11-N12-O13 -179° | 0.0
2: C1-C2-O4-C5 160°; C2-O4-C5-O6 -4°; O4-C5-C7-C8 -77°; C5-C7-C8-C9 -80°; C10-C11-N12-O13 179° | 0.2
3: C1-C2-O4-C5 155°; C2-O4-C5-O6 2°; O4-C5-C7-C8 83°; C5-C7-C8-C9 82°; C10-C11-N12-O13 -180° | 0.7
4: C1-C2-O4-C5 157°; C2-O4-C5-O6 1°; O4-C5-C7-C8 100°; C5-C7-C8-C9 69°; C10-C11-N12-O13 -178° | 1.1